## Enthalpies of isomers (computed, gas phase, 298.15 K)

### C6H9NO4 (±0.5 kcal/mol)

{"isomer": "CC(=O)C[C@@H](CC=O)[N+](=O)[O-]", "relative_enthalpy_kcal_per_mol": 84.7}
{"isomer": "COC(=O)[C@@H]1C[N@]1OC(C)=O", "relative_enthalpy_kcal_per_mol": 69.4}
{"isomer": "N#CCCOC(=O)OCCO", "relative_enthalpy_kcal_per_mol": 24.8}
{"isomer": "NC[C@@H]1C(=O)OC[C@H]1C(=O)O", "relative_enthalpy_kcal_per_mol": 0.0}

### C10H9F3O2 (±0.7 kcal/mol)

{"isomer": "CC(=O)O[C@@H](c1ccccc1)C(F)(F)F", "relative_enthalpy_kcal_per_mol": 10.1}
{"isomer": "O=C(O)C[C@@H](c1ccccc1)C(F)(F)F", "relative_enthalpy_kcal_per_mol": 0.0}

### C13H15BN2O5 (±0.3 kcal/mol)

{"isomer": "NC(=O)[C@@]1(COc2cc3ccncc3o2)CC[C@H]1B(O)O", "relative_enthalpy_kcal_per_mol": 2.5}
{"isomer": "NC(=O)[C@@]1(COc2cc3ccncc3o2)CC[C@@H]1B(O)O", "relative_enthalpy_kcal_per_mol": 0.0}

### C13H16O2 (±0.2 kcal/mol)

{"isomer": "CC(C)C(=O)/C=C\\[C@@H](O)c1ccccc1", "relative_enthalpy_kcal_per_mol": 0.2}
{"isomer": "CC(C)C(=O)/C=C/[C@@H](O)c1ccccc1", "relative_enthalpy_kcal_per_mol": 0.0}